# Acidities, computed (gas phase, 298.15 K, ±3 kJ/mol)

## CS(=O)(=O)COB(O)O

ion formed	atom	deprotonation enthalpy (kJ/mol)
CS(=O)(=O)COB([O-])O	O	1424.6
[CH2-]S(=O)(=O)COB(O)O	C	1481.3
CS(=O)(=O)[CH-]OB(O)O	C	1501.9

## COC(=O)C(N)C(=O)OCc1ccccc1

ion formed	atom	deprotonation enthalpy (kJ/mol)
COC(=O)[C-](N)C(=O)OCc1ccccc1	C	1465.0
COC(=O)C([NH-])C(=O)OCc1ccccc1	N	1579.1

## C#Cc1ccc2cccc(-c3ccccc3)c2c1

ion formed	atom	deprotonation enthalpy (kJ/mol)
[C-]#Cc1ccc2cccc(-c3ccccc3)c2c1	C	1540.9

## O=S(=O)(Nc1ccccn1)c1cnc2nccnc2n1

ion formed	atom	deprotonation enthalpy (kJ/mol)
O=S(=O)([N-]c1ccccn1)c1cnc2nccnc2n1	N	1358.1